## Conformers (calculated, gas phase, atoms numbered as in the SMILES, hydrogens last, ±0.4 kJ/mol)

### Nc1ccc(/C=C(/CO)C2CC2)cc1

| conformer | shape | relative energy (kJ/mol) |
| --- | --- | --- |
| 1 | H15-N1-C2-C3 27°; C4-C5-C6-C7 152°; C6-C7-C8-O9 -113°; C7-C8-O9-H22 58°; C6-C7-C10-C11 -116° | 0.00 |
| 2 | H15-N1-C2-C3 157°; C4-C5-C6-C7 -36°; C6-C7-C8-O9 -114°; C7-C8-O9-H22 58°; C6-C7-C10-C11 -42° | 0.13 |
| 3 | H15-N1-C2-C3 28°; C4-C5-C6-C7 -147°; C6-C7-C8-O9 -5°; C7-C8-O9-H22 -66°; C6-C7-C10-C11 45° | 3.12 |
| 4 | H15-N1-C2-C3 -156°; C4-C5-C6-C7 147°; C6-C7-C8-O9 -3°; C7-C8-O9-H22 177°; C6-C7-C10-C11 -45° | 4.58 |
| 5 | H15-N1-C2-C3 26°; C4-C5-C6-C7 38°; C6-C7-C8-O9 120°; C7-C8-O9-H22 165°; C6-C7-C10-C11 113° | 4.82 |

### Nc1ccc(/C=C(/c2ccccc2)C2CC2)cc1

| conformer | shape | relative energy (kJ/mol) |
| --- | --- | --- |
| 1 | H19-N1-C2-C3 -157°; C4-C5-C6-C7 -30°; C6-C7-C8-C9 33°; C6-C7-C14-C15 -55° | 0.00 |
| 2 | H19-N1-C2-C3 26°; C4-C5-C6-C7 -38°; C6-C7-C8-C9 -62°; C6-C7-C14-C15 -173° | 1.61 |
| 3 | H19-N1-C2-C3 27°; C4-C5-C6-C7 -6°; C6-C7-C8-C9 -140°; C6-C7-C14-C15 -75° | 2.03 |
| 4 | H19-N1-C2-C3 27°; C4-C5-C6-C7 -145°; C6-C7-C8-C9 30°; C6-C7-C14-C15 102° | 2.63 |

### Nc1ccc(/C=C(\c2ccncc2)C2CC2)cc1

| conformer | shape | relative energy (kJ/mol) |
| --- | --- | --- |
| 1 | H19-N1-C2-C3 157°; C4-C5-C6-C7 -38°; C6-C7-C8-C9 137°; C6-C7-C14-C15 -16° | 0.00 |
| 2 | H19-N1-C2-C3 -157°; C4-C5-C6-C7 -38°; C6-C7-C8-C9 -46°; C6-C7-C14-C15 -89° | 0.08 |
| 3 | H19-N1-C2-C3 25°; C4-C5-C6-C7 34°; C6-C7-C8-C9 -130°; C6-C7-C14-C15 -34° | 3.03 |

### O=C(O)/C(=C/C1CCC1)C1CC1

| conformer | shape | relative energy (kJ/mol) |
| --- | --- | --- |
| 1 | O1-C2-O3-H13 -1°; O1-C2-C4-C5 171°; C4-C5-C6-C7 140°; C2-C4-C10-C11 -135° | 0.00 |
| 2 | O1-C2-O3-H13 1°; O1-C2-C4-C5 -10°; C4-C5-C6-C7 -117°; C2-C4-C10-C11 -136° | 0.63 |
| 3 | O1-C2-O3-H13 -1°; O1-C2-C4-C5 172°; C4-C5-C6-C7 -119°; C2-C4-C10-C11 -134° | 3.92 |
| 4 | O1-C2-O3-H13 1°; O1-C2-C4-C5 -172°; C4-C5-C6-C7 -43°; C2-C4-C10-C11 68° | 4.66 |
| 5 | O1-C2-O3-H13 -1°; O1-C2-C4-C5 8°; C4-C5-C6-C7 -147°; C2-C4-C10-C11 68° | 5.33 |

### O=C(O)/C(=C\C1CCC1)C1CC1

| conformer | shape | relative energy (kJ/mol) |
| --- | --- | --- |
| 1 | O1-C2-O3-H13 0°; O1-C2-C4-C5 -20°; C4-C5-C6-C7 -160°; C2-C4-C10-C11 -80° | 0.00 |
| 2 | O1-C2-O3-H13 0°; O1-C2-C4-C5 6°; C4-C5-C6-C7 -88°; C2-C4-C10-C11 -155° | 0.87 |
| 3 | O1-C2-O3-H13 -1°; O1-C2-C4-C5 155°; C4-C5-C6-C7 -144°; C2-C4-C10-C11 -84° | 3.66 |
| 4 | O1-C2-O3-H13 0°; O1-C2-C4-C5 19°; C4-C5-C6-C7 166°; C2-C4-C10-C11 80° | 5.01 |
| 5 | O1-C2-O3-H13 0°; O1-C2-C4-C5 6°; C4-C5-C6-C7 176°; C2-C4-C10-C11 -155° | 5.75 |

### O=C(O)/C(=C/F)C1CC1

| conformer | shape | relative energy (kJ/mol) |
| --- | --- | --- |
| 1 | O1-C2-O3-H10 0°; O1-C2-C4-C5 -180°; C2-C4-C7-C8 37° | 0.00 |
| 2 | O1-C2-O3-H10 0°; O1-C2-C4-C5 180°; C2-C4-C7-C8 -144° | 3.87 |
| 3 | O1-C2-O3-H10 0°; O1-C2-C4-C5 177°; C2-C4-C7-C8 -73° | 5.19 |
| 4 | O1-C2-O3-H10 0°; O1-C2-C4-C5 5°; C2-C4-C7-C8 143° | 6.26 |
| 5 | O1-C2-O3-H10 0°; O1-C2-C4-C5 -1°; C2-C4-C7-C8 37° | 6.46 |